**Acidities of CC(C)(C)CCCCCCN, computed (isolated molecules, 298.15 K, from a machine-learned potential, ±0.02 eV)**

ion formed: atom | deprotonation enthalpy (eV)
CC(C)(C)CCCCCC[NH-]: N | 16.981